# Enthalpies of homolysis (calculated, isolated molecules, 298.15 K, ±0.5 kcal/mol)

## CN(c1cc2c(cn1)OCC2)c1ccn[nH]1

bond: radicals formed, enthalpy of homolysis (kcal/mol)
- C-H: CN(c1cc2c(cn1)OCC2)c1[c]cn[nH]1 + [H], 119.4
- C-H: CN(c1cc2c(cn1)OCC2)c1c[c]n[nH]1 + [H], 116.5
- C-H: CN(c1[c]c2c(cn1)OCC2)c1ccn[nH]1 + [H], 111.4
- C-H: CN(c1cc2c([c]n1)OCC2)c1ccn[nH]1 + [H], 109.3
- C-N: C[N]c1cc2c(cn1)OCC2 + [c]1ccn[nH]1, 95.1
- C-H: CN(c1cc2c(cn1)O[CH]C2)c1ccn[nH]1 + [H], 94.6
- C-H: [CH2]N(c1cc2c(cn1)OCC2)c1ccn[nH]1 + [H], 93.4
- N-H: CN(C1=CC=N[N]1)c1cc2c(cn1)OCC2 + [H], 91.5
- C-H: CN(c1cc2c(cn1)OC[CH]2)c1ccn[nH]1 + [H], 86.0
- C-N: C[N]c1ccn[nH]1 + [c]1cc2c(cn1)OCC2, 83.2
- C-N: [CH3] + c1cc([N]c2cc3c(cn2)OCC3)[nH]n1, 60.6

## COC(=O)c1nc([N+](=O)[O-])cs1

- C-H: COC(=O)c1nc([N+](=O)[O-])[c]s1 + [H], 120.8
- C-C: CO[C]=O + O=[N+]([O-])c1cs[c]n1, 104.5
- C-O: C[O] + O=[C]c1nc([N+](=O)[O-])cs1, 101.3
- C-H: [CH2]OC(=O)c1nc([N+](=O)[O-])cs1 + [H], 99.9
- C-O: [CH3] + [O]C(=O)c1nc([N+](=O)[O-])cs1, 91.3
- C-N: COC(=O)c1n[c]cs1 + O=[N+][O-], 70.4

## c1ccc2c(c1)ccc1ncncc12

- C-H: [c]1cc2ccccc2c2cncnc12 + [H], 115.3
- C-H: [c]1cccc2c1ccc1ncncc12 + [H], 113.3
- C-H: [c]1ccc2c(c1)ccc1ncncc12 + [H], 113.2
- C-H: [c]1ccc2ccc3ncncc3c2c1 + [H], 113.0
- C-H: [c]1cc2ncncc2c2ccccc12 + [H], 112.8
- C-H: [c]1cccc2ccc3ncncc3c12 + [H], 112.0
- C-H: [c]1ncc2c(ccc3ccccc32)n1 + [H], 108.9
- C-H: [c]1ncnc2ccc3ccccc3c12 + [H], 104.4

## CON1CCC(Br)CC1=O

- C-H: [CH2]ON1CCC(Br)CC1=O + [H], 98.8
- C-H: CON1CC[C](Br)CC1=O + [H], 97.6
- C-H: CON1C[CH]C(Br)CC1=O + [H], 97.5
- C-H: CON1CCC(Br)[CH]C1=O + [H], 92.9
- C-H: CON1[CH]CC(Br)CC1=O + [H], 92.6
- C-Br: CON1CC[CH]CC1=O + [Br], 70.5
- N-O: C[O] + O=C1CC(Br)CC[N]1, 60.5
- C-O: [CH3] + [O]N1CCC(Br)CC1=O, 59.6

## COC(=O)COC(=O)CC=O

- C-O: COC(=O)C[O] + O=[C]CC=O, 102.4
- C-O: C[O] + O=[C]COC(=O)CC=O, 101.0
- C-H: [CH2]OC(=O)COC(=O)CC=O + [H], 100.1
- C-H: COC(=O)[CH]OC(=O)CC=O + [H], 94.4
- C-C: CO[C]=O + [CH2]OC(=O)CC=O, 91.6
- C-H: COC(=O)COC(=O)[CH]C=O + [H], 91.2
- C-O: [CH3] + [O]C(=O)COC(=O)CC=O, 90.4
- C-H: COC(=O)COC(=O)C[C]=O + [H], 90.1
- C-C: COC(=O)CO[C]=O + [CH2]C=O, 86.3
- C-O: [CH2]C(=O)OC + [O]C(=O)CC=O, 85.1
- C-C: [CH2]C(=O)OCC(=O)OC + [CH]=O, 78.1

## O=C(OCF)c1cccc(O)c1

- C-H: O=C(OCF)c1[c]c(O)ccc1 + [H], 115.6
- C-H: O=C(OCF)c1[c]ccc(O)c1 + [H], 114.8
- C-F: [CH2]OC(=O)c1cccc(O)c1 + [F], 114.6
- C-H: O=C(OCF)c1cc[c]c(O)c1 + [H], 114.0
- C-H: O=C(OCF)c1c[c]cc(O)c1 + [H], 113.2
- C-O: O=C(OCF)c1c[c]ccc1 + [OH], 112.0
- C-C: O=[C]OCF + Oc1c[c]ccc1, 107.9
- C-H: O=C(O[CH]F)c1cccc(O)c1 + [H], 101.3
- C-O: O=[C]c1cccc(O)c1 + [O]CF, 94.9
- C-O: [O]C(=O)c1cccc(O)c1 + [CH2]F, 93.9
- O-H: [O]c1cccc(C(=O)OCF)c1 + [H], 89.4

## CP(C)c1ccnnc1

- C-H: CP(C)c1[c]cnnc1 + [H], 110.0
- C-H: CP(C)c1c[c]nnc1 + [H], 108.7
- C-H: CP(C)c1[c]nncc1 + [H], 107.3
- C-H: [CH2]P(C)c1ccnnc1 + [H], 97.6
- C-P: C[P]C + [c]1ccnnc1, 84.0
- C-P: [CH3] + C[P]c1ccnnc1, 70.6

## COc1cc(COCN)cc(C(=NO)C(C)=O)c1

- C-H: COc1[c]c(COCN)cc(C(=NO)C(C)=O)c1 + [H], 114.7
- C-H: COc1cc(COCN)[c]c(C(=NO)C(C)=O)c1 + [H], 114.1
- C-H: COc1[c]c(C(=NO)C(C)=O)cc(COCN)c1 + [H], 112.8
- C-C: COc1c[c]cc(COCN)c1 + CC(=O)[C]=NO, 109.9
- N-H: COc1cc(COC[NH])cc(C(=NO)C(C)=O)c1 + [H], 102.5
- C-O: C[O] + CC(=O)C(=NO)c1c[c]cc(COCN)c1, 101.8
- C-C: COc1c[c]cc(C(=NO)C(C)=O)c1 + [CH2]OCN, 99.8
- C-H: [CH2]Oc1cc(COCN)cc(C(=NO)C(C)=O)c1 + [H], 99.4
- C-H: COc1cc(CO[CH]N)cc(C(=NO)C(C)=O)c1 + [H], 96.5
- C-H: [CH2]C(=O)C(=NO)c1cc(COCN)cc(OC)c1 + [H], 96.2
- C-N: [CH2]OCc1cc(OC)cc(C(=NO)C(C)=O)c1 + [NH2], 89.7
- C-C: COc1cc(COCN)cc(C([C]=O)=NO)c1 + [CH3], 85.8
- C-C: COc1cc([C]=NO)cc(COCN)c1 + C[C]=O, 85.4
- C-O: COc1cc(C[O])cc(C(=NO)C(C)=O)c1 + [CH2]N, 84.7
- C-H: COc1cc([CH]OCN)cc(C(=NO)C(C)=O)c1 + [H], 83.8
- O-H: COc1cc(COCN)cc(C(=N[O])C(C)=O)c1 + [H], 80.5
- C-O: [CH2]c1cc(OC)cc(C(=NO)C(C)=O)c1 + NC[O], 73.7
- C-O: [CH3] + CC(=O)C(=NO)c1cc([O])cc(COCN)c1, 65.1
- N-O: COc1cc(COCN)cc(C(=[N])C(C)=O)c1 + [OH], 61.5